**Calculated effects of one substituent (gas phase, 298.15 K, from a machine-learned potential, ±0.02 eV)**

**Bond dissociation enthalpy**

substituent: molecule | product | bond dissociation enthalpy (eV)
diazomethyl: CC(C)(C)CC(O)CC=[N+]=[N-] | CC(C)(C)C[CH]O + [CH2]C=[N+]=[N-] | 2.956
vinyl: C=CCC(O)CC(C)(C)C | [CH2]C=C + CC(C)(C)C[CH]O | 3.124
dimethylamino: CN(C)CC(O)CC(C)(C)C | [CH2]N(C)C + CC(C)(C)C[CH]O | 3.462
methylthio: CSCC(O)CC(C)(C)C | [CH2]SC + CC(C)(C)C[CH]O | 3.463
formyl: CC(C)(C)CC(O)CC=O | CC(C)(C)C[CH]O + [CH2]C=O | 3.486
amino: CC(C)(C)CC(O)CN | CC(C)(C)C[CH]O + [CH2]N | 3.510
mercapto: CC(C)(C)CC(O)CS | CC(C)(C)C[CH]O + [CH2]S | 3.521
azidocarbonyl: CC(C)(C)CC(O)CC(=O)N=[N+]=[N-] | CC(C)(C)C[CH]O + [CH2]C(=O)N=[N+]=[N-] | 3.601
cyclopropyl: CC(C)(C)CC(O)CC1CC1 | CC(C)(C)C[CH]O + [CH2]C1CC1 | 3.601
hydroxy: CC(C)(C)CC(O)CO | CC(C)(C)C[CH]O + [CH2]O | 3.641
nitrosooxy: CC(C)(C)CC(O)CON=O | CC(C)(C)C[CH]O + [CH2]ON=O | 3.654
ethyl: CCCC(O)CC(C)(C)C | [CH2]CC + CC(C)(C)C[CH]O | 3.666
isopropyl: CC(C)CC(O)CC(C)(C)C | [CH2]C(C)C + CC(C)(C)C[CH]O | 3.675
chloro: CC(C)(C)CC(O)CCl | CC(C)(C)C[CH]O + [CH2]Cl | 3.715
bromo: CC(C)(C)CC(O)CBr | CC(C)(C)C[CH]O + [CH2]Br | 3.767
hydroxymethyl: CC(C)(C)CC(O)CCO | CC(C)(C)C[CH]O + [CH2]CO | 3.779
nitro: CC(C)(C)CC(O)C[N+](=O)[O-] | CC(C)(C)C[CH]O + [CH2][N+](=O)[O-] | 3.790
phosphono: CC(C)(C)CC(O)CP(=O)(O)O | CC(C)(C)C[CH]O + [CH2]P(=O)(O)O | 3.849
dimethoxyphosphoryl: COP(=O)(CC(O)CC(C)(C)C)OC | [CH2]P(=O)(OC)OC + CC(C)(C)C[CH]O | 3.860
dimethoxyphosphoryloxy: COP(=O)(OC)OCC(O)CC(C)(C)C | [CH2]OP(=O)(OC)OC + CC(C)(C)C[CH]O | 3.879

**Deprotonation enthalpy**

substituent: molecule | product | deprotonation enthalpy (eV)
nitro: O=Cc1cc([N+](=O)[O-])[nH]n1 | O=Cc1cc([N+](=O)[O-])[n-]n1 | 13.871
methylsulfonyl: CS(=O)(=O)c1cc(C=O)n[nH]1 | CS(=O)(=O)c1cc(C=O)n[n-]1 | 13.969
bromo: O=Cc1cc(Br)[nH]n1 | O=Cc1cc(Br)[n-]n1 | 14.266
fluoro: O=Cc1cc(F)[nH]n1 | O=Cc1cc(F)[n-]n1 | 14.290
acetyl: CC(=O)c1cc(C=O)n[nH]1 | CC(=O)c1cc(C=O)n[n-]1 | 14.310
carboxy: O=Cc1cc(C(=O)O)[nH]n1 | O=Cc1cc(C(=O)O)[n-]n1 | 14.334
ethynyl: C#Cc1cc(C=O)n[nH]1 | C#Cc1cc(C=O)n[n-]1 | 14.416
methoxycarbonyl: COC(=O)c1cc(C=O)n[nH]1 | COC(=O)c1cc(C=O)n[n-]1 | 14.422
hydroxymethyl: O=Cc1cc(CO)[nH]n1 | O=Cc1cc(CO)[n-]n1 | 14.443
mercapto: O=Cc1cc(S)[nH]n1 | O=Cc1cc(S)[n-]n1 | 14.448
phenyl: O=Cc1cc(-c2ccccc2)[nH]n1 | O=Cc1cc(-c2ccccc2)[n-]n1 | 14.452
hydroxy: O=Cc1cc(O)[nH]n1 | O=Cc1cc(O)[n-]n1 | 14.479
methylthio: CSc1cc(C=O)n[nH]1 | CSc1cc(C=O)n[n-]1 | 14.524
methoxy: COc1cc(C=O)n[nH]1 | COc1cc(C=O)n[n-]1 | 14.615
dimethylamino: CN(C)c1cc(C=O)n[nH]1 | CN(C)c1cc(C=O)n[n-]1 | 14.654
isopropyl: CC(C)c1cc(C=O)n[nH]1 | CC(C)c1cc(C=O)n[n-]1 | 14.694
cyclopropyl: O=Cc1cc(C2CC2)[nH]n1 | O=Cc1cc(C2CC2)[n-]n1 | 14.702
H: O=Cc1cc[nH]n1 | O=Cc1cc[n-]n1 | 14.706
ethyl: CCc1cc(C=O)n[nH]1 | CCc1cc(C=O)n[n-]1 | 14.722
methyl: Cc1cc(C=O)n[nH]1 | Cc1cc(C=O)n[n-]1 | 14.756

**Proton affinity**

substituent: molecule | product | proton affinity (eV)
chloromethyl: Nc1ccc(NC(=S)NCCl)cc1 | Nc1ccc(NC(=[SH+])NCCl)cc1 | 9.670
H: NC(=S)Nc1ccc(N)cc1 | NC(=[SH+])Nc1ccc(N)cc1 | 9.761
mercapto: Nc1ccc(NC(=S)NS)cc1 | Nc1ccc(NC(=[SH+])NS)cc1 | 9.773
cyclobutyl: Nc1ccc(NC(=S)NC2CCC2)cc1 | Nc1ccc(NC(=[SH+])NC2CCC2)cc1 | 9.966
trimethylsilyl: C[Si](C)(C)NC(=S)Nc1ccc(N)cc1 | C[Si](C)(C)NC(=[SH+])Nc1ccc(N)cc1 | 9.971
2-hydroxyethyl: Nc1ccc(NC(=S)NCCO)cc1 | Nc1ccc(NC(=[SH+])NCCO)cc1 | 10.054